Calculated isomers (gas phase, 298.15 K)

C10H8N4O (±0.03 eV):

isomer	ΔH relative to the lowest isomer listed (eV)
O=C(Nc1cnnnc1)c1ccccc1	1.679
O=C(Nc1ccnnn1)c1ccccc1	1.363
O=C(Nc1ccncc1)c1ncccn1	0.000
Oc1cccc(/C=N/c2ccnnn2)c1	2.292
O=C(Nc1ccncc1)c1cncnc1	0.121

C16H21N5O2S (±0.015 eV):

isomer	ΔH relative to the lowest isomer listed (eV)
CC(C)/C(=N/c1ccn[nH]1)N1CCc2cc(S(N)(=O)=O)ccc2C1	0.061
CC(C)/C(=N\c1ccn[nH]1)N1CCc2cc(S(N)(=O)=O)ccc2C1	0.000

C2H7BClO2P (±0.014 eV):

isomer	ΔH relative to the lowest isomer listed (eV)
OB(O)[P@H]CCCl	0.258
OB(O)C[P@H]CCl	0.000

C14H17N5 (±0.013 eV):

isomer	ΔH relative to the lowest isomer listed (eV)
c1ccc2c(N[C@H]3N[C@@H]4CCNC[C@H]34)nncc2c1	0.031
c1ccc2c(N[C@H]3N[C@@H]4CCNC[C@@H]34)nncc2c1	0.553
c1ccc2c(N[C@H]3N[C@H]4CCNC[C@H]34)nncc2c1	0.382
c1ccc2c(N[C@H]3N[C@H]4CCNC[C@@H]34)nncc2c1	0.000

C12H16BClF3NO4S (±0.014 eV):

isomer	ΔH relative to the lowest isomer listed (eV)
C[C@H]1CC[C@H](OC(F)(F)F)[C@H](Cl)[C@@H](C#CNC(=O)CB(O)O)S1	0.157
C[C@H]1CC[C@H](OC(F)(F)F)[C@H](Cl)[C@H](C#CNC(=O)CB(O)O)S1	0.111
C[C@H]1CC[C@H](OC(F)(F)F)[C@@H](Cl)[C@H](C#CNC(=O)CB(O)O)S1	0.000
C[C@H]1CC[C@H](OC(F)(F)F)[C@@H](Cl)[C@@H](C#CNC(=O)CB(O)O)S1	0.137

C12H21NO2 (±0.011 eV):

isomer	ΔH relative to the lowest isomer listed (eV)
C=C[C@H]1CN(C(C)C)[C@@H]2OCCC[C@]12O	0.000
C=C[C@H]1CN(C(C)C)[C@H]2OCCC[C@@]12O	0.177
C=C[C@H]1CN(C(C)C)[C@H]2OCCC[C@]12O	0.167
C=C[C@H]1CN(C(C)C)[C@@H]2OCCC[C@@]12O	0.212

C9H14O2 (±0.02 eV):

isomer	ΔH relative to the lowest isomer listed (eV)
COC/C=C/[C@H](C=O)C1CC1	1.024
CC(=O)C[C@H](O)/C=C/C1CC1	0.000
O[C@H](/C=C/[C@@H]1CO1)C1CCC1	1.312
COC[C@H](C=O)/C=C\C1CC1	0.975

C14H16O (±0.011 eV):

isomer	ΔH relative to the lowest isomer listed (eV)
C=CO[C@H](/C=C\c1ccccc1)C(=C)C	0.047
C=CO[C@H](/C=C/c1ccccc1)C(=C)C	0.000